## Proton affinities of CC(=O)Nc1cccc2ccc(C(C)=O)cc12, computed (isolated molecules, 298.15 K, machine-learned potential, ±0.03 eV)

{"ion_formed": "CC(=O)c1ccc2cccc(NC(C)=[OH+])c2c1", "atom": "O", "proton_affinity_ev": 9.401}
{"ion_formed": "CC(=O)Nc1cccc2ccc(C(C)=[OH+])cc12", "atom": "O", "proton_affinity_ev": 9.258}